# Computed conformers (gas phase, atoms numbered as in the SMILES, hydrogens last, ±0.004 eV)

## OB(O)CC#CCc1ccccc1

{"conformer": "1", "shape": "H14-O1-B2-O3 0°; O1-B2-O3-H15 -179°; O1-B2-C4-C5 -179°; C6-C7-C8-C9 -139°", "energy_above_the_lowest_ev": 0.000}
{"conformer": "2", "shape": "H14-O1-B2-O3 180°; O1-B2-O3-H15 0°; O1-B2-C4-C5 0°; C6-C7-C8-C9 -90°", "energy_above_the_lowest_ev": 0.013}
{"conformer": "3", "shape": "H14-O1-B2-O3 -180°; O1-B2-O3-H15 0°; O1-B2-C4-C5 2°; C6-C7-C8-C9 100°", "energy_above_the_lowest_ev": 0.043}
{"conformer": "4", "shape": "H14-O1-B2-O3 180°; O1-B2-O3-H15 0°; O1-B2-C4-C5 1°; C6-C7-C8-C9 -89°", "energy_above_the_lowest_ev": 0.048}
{"conformer": "5", "shape": "H14-O1-B2-O3 -180°; O1-B2-O3-H15 -180°; O1-B2-C4-C5 -179°; C6-C7-C8-C9 90°", "energy_above_the_lowest_ev": 0.149}

## CC(C)c1ccc(Br)o1

{"conformer": "1", "shape": "C1-C2-C4-C5 -118°", "energy_above_the_lowest_ev": 0.000}
{"conformer": "2", "shape": "C1-C2-C4-C5 61°", "energy_above_the_lowest_ev": 0.057}

## C[Si](C)(C)CSCC(N)=O

{"conformer": "1", "shape": "C1-Si2-C5-S6 176°; Si2-C5-S6-C7 175°; C5-S6-C7-C8 -66°; S6-C7-C8-N9 -33°; C7-C8-N9-H24 179°", "energy_above_the_lowest_ev": 0.000}
{"conformer": "2", "shape": "C1-Si2-C5-S6 -66°; Si2-C5-S6-C7 -89°; C5-S6-C7-C8 -64°; S6-C7-C8-N9 -37°; C7-C8-N9-H24 14°", "energy_above_the_lowest_ev": 0.041}
{"conformer": "3", "shape": "C1-Si2-C5-S6 -59°; Si2-C5-S6-C7 -178°; C5-S6-C7-C8 166°; S6-C7-C8-N9 -38°; C7-C8-N9-H24 178°", "energy_above_the_lowest_ev": 0.104}

## c1cncc(/N=N/[C@H]2CNCc3nnsc32)c1

{"conformer": "1", "shape": "C4-C5-N6-N7 177°; N6-N7-C8-C9 107°", "energy_above_the_lowest_ev": 0.000}
{"conformer": "2", "shape": "C4-C5-N6-N7 180°; N6-N7-C8-C9 111°", "energy_above_the_lowest_ev": 0.001}
{"conformer": "3", "shape": "C4-C5-N6-N7 15°; N6-N7-C8-C9 143°", "energy_above_the_lowest_ev": 0.002}
{"conformer": "4", "shape": "C4-C5-N6-N7 171°; N6-N7-C8-C9 177°", "energy_above_the_lowest_ev": 0.037}
{"conformer": "5", "shape": "C4-C5-N6-N7 -20°; N6-N7-C8-C9 -166°", "energy_above_the_lowest_ev": 0.064}

## CN(C)c1ncnnc1S(=O)(=O)Nc1cn[nH]c1

{"conformer": "1", "shape": "C1-N2-C4-N5 -160°; N8-C9-S10-O11 -139°; C9-S10-N13-C14 -64°; S10-N13-C14-C15 -80°", "energy_above_the_lowest_ev": 0.000}
{"conformer": "2", "shape": "C1-N2-C4-N5 -160°; N8-C9-S10-O11 -140°; C9-S10-N13-C14 -64°; S10-N13-C14-C15 104°", "energy_above_the_lowest_ev": 0.001}
{"conformer": "3", "shape": "C1-N2-C4-N5 -9°; N8-C9-S10-O11 18°; C9-S10-N13-C14 -55°; S10-N13-C14-C15 125°", "energy_above_the_lowest_ev": 0.298}

## COC(=O)[C@H](C=O)/C=C\Br

{"conformer": "1", "shape": "C1-O2-C3-O4 0°; O2-C3-C5-C6 -66°; C3-C5-C6-O7 -123°; C3-C5-C8-C9 -117°", "energy_above_the_lowest_ev": 0.000}
{"conformer": "2", "shape": "C1-O2-C3-O4 2°; O2-C3-C5-C6 -161°; C3-C5-C6-O7 -131°; C3-C5-C8-C9 -103°", "energy_above_the_lowest_ev": 0.016}
{"conformer": "3", "shape": "C1-O2-C3-O4 3°; O2-C3-C5-C6 159°; C3-C5-C6-O7 -158°; C3-C5-C8-C9 60°", "energy_above_the_lowest_ev": 0.074}